## Enthalpies of isomers (computed, isolated molecules, 298.15 K)

### C9H16O (±0.2 kcal/mol)

isomer: relative enthalpy (kcal/mol)
- CC(C)(C)/C=C/C[C@@H]1CO1: 0.0
- CC(C)(C)/C=C\C[C@@H]1CO1: 4.3

### C9H10S2 (±0.5 kcal/mol)

- S[C@@H]1CCc2ccccc2S1: 0.0
- c1ccc([C@@H]2CSCS2)cc1: 5.2
- CSC(=S)Cc1ccccc1: 8.9
- SC1=CCC[C@@H]1c1cccs1: 16.6
- C=CCCC(=S)c1cccs1: 30.1
- C=C(/C=C/SC)c1cccs1: 32.6
- C=CCC(=S)Cc1cccs1: 34.8
- C=CCS/C=C\c1cccs1: 35.5
- S=C(Cc1cccs1)C1CC1: 37.2
- S/C(=C\c1cccs1)C1CC1: 38.2
- CS[C@@H]1C=C(c2cccs2)C1: 39.7
- CC#CCSCc1cccs1: 47.4